Enthalpies of homolysis, calculated (gas phase, 298.15 K, ±0.6 kcal/mol)

CCC1CCC(=O)C(C2CC2)C1:

bond	radicals formed	enthalpy of homolysis (kcal/mol)
C-H	CCC1CCC(=O)C(C2[CH]C2)C1 + hydrogen atom ([H])	108.7
C-H	CCC1CCC(=O)C([C]2CC2)C1 + hydrogen atom ([H])	106.5
C-H	[CH2]CC1CCC(=O)C(C2CC2)C1 + hydrogen atom ([H])	101.0
C-H	CCC1[CH]C(C2CC2)C(=O)CC1 + hydrogen atom ([H])	98.8
C-H	C[CH]C1CCC(=O)C(C2CC2)C1 + hydrogen atom ([H])	98.7
C-H	CCC1[CH]CC(=O)C(C2CC2)C1 + hydrogen atom ([H])	98.7
C-H	CC[C]1CCC(=O)C(C2CC2)C1 + hydrogen atom ([H])	97.9
C-H	CCC1C[CH]C(=O)C(C2CC2)C1 + hydrogen atom ([H])	92.1
C-C	CCC1C[CH]C(=O)CC1 + [CH]1CC1	89.7
C-C	methyl radical ([CH3]) + [CH2]C1CCC(=O)C(C2CC2)C1	89.7
C-C	ethyl radical ([CH2]C) + O=C1CC[CH]CC1C1CC1	88.0
C-H	CCC1CCC(=O)[C](C2CC2)C1 + hydrogen atom ([H])	85.3

CC(=O)Oc1cc(S(C)(=O)=O)cc(C(C)(C)C)n1:

bond	radicals formed	enthalpy of homolysis (kcal/mol)
C-H	CC(=O)Oc1[c]c(S(C)(=O)=O)cc(C(C)(C)C)n1 + hydrogen atom ([H])	115.2
C-H	CC(=O)Oc1cc(S(C)(=O)=O)[c]c(C(C)(C)C)n1 + hydrogen atom ([H])	114.7
C-H	[CH2]S(=O)(=O)c1cc(OC(C)=O)nc(C(C)(C)C)c1 + hydrogen atom ([H])	104.6
C-H	[CH2]C(C)(C)c1cc(S(C)(=O)=O)cc(OC(C)=O)n1 + hydrogen atom ([H])	102.5
C-C	CC(=O)Oc1cc(S(C)(=O)=O)c[c]n1 + tert-butyl radical (C[C](C)C)	98.7
C-H	[CH2]C(=O)Oc1cc(S(C)(=O)=O)cc(C(C)(C)C)n1 + hydrogen atom ([H])	98.6
C-O	CC([O])=O + CC(C)(C)c1cc(S(C)(=O)=O)c[c]n1	98.6
C-C	methyl radical ([CH3]) + CC(C)(C)c1cc(S(C)(=O)=O)cc(O[C]=O)n1	93.3
C-O	acetyl radical (C[C]=O) + CC(C)(C)c1cc(S(C)(=O)=O)cc([O])n1	81.8
C-S	CC(=O)Oc1c[c]cc(C(C)(C)C)n1 + C[S](=O)=O	81.1
C-C	C[C](C)c1cc(S(C)(=O)=O)cc(OC(C)=O)n1 + methyl radical ([CH3])	75.4
C-S	CC(=O)Oc1cc([S](=O)=O)cc(C(C)(C)C)n1 + methyl radical ([CH3])	72.6

O=CCOC(=O)NCc1ccccc1:

bond	radicals formed	enthalpy of homolysis (kcal/mol)
C-H	O=CCOC(=O)NCc1cc[c]cc1 + hydrogen atom ([H])	112.8
C-H	O=CCOC(=O)NCc1c[c]ccc1 + hydrogen atom ([H])	112.7
C-H	O=CCOC(=O)NCc1[c]cccc1 + hydrogen atom ([H])	112.5
N-H	O=CCOC(=O)[N]Cc1ccccc1 + hydrogen atom ([H])	109.0
C-N	O=[C]OCC=O + [NH]Cc1ccccc1	104.9
C-O	[O]CC=O + O=[C]NCc1ccccc1	100.4
C-C	[CH2]NC(=O)OCC=O + phenyl radical ([c]1ccccc1)	97.6
C-H	O=[C]COC(=O)NCc1ccccc1 + hydrogen atom ([H])	89.8
C-H	O=C[CH]OC(=O)NCc1ccccc1 + hydrogen atom ([H])	88.9
C-N	[NH]C(=O)OCC=O + benzyl radical ([CH2]c1ccccc1)	85.1
C-H	O=CCOC(=O)N[CH]c1ccccc1 + hydrogen atom ([H])	83.8
C-C	formyl radical ([CH]=O) + [CH2]OC(=O)NCc1ccccc1	81.7
C-O	[CH2]C=O + [O]C(=O)NCc1ccccc1	81.1

C=CCC(C=C)NC=C:

bond	radicals formed	enthalpy of homolysis (kcal/mol)
C-H	[CH]=CNC(C=C)CC=C + hydrogen atom ([H])	113.6
C-H	[CH]=CCC(C=C)NC=C + hydrogen atom ([H])	111.2
C-H	[CH]=CC(CC=C)NC=C + hydrogen atom ([H])	111.1
C-H	C=[C]C(CC=C)NC=C + hydrogen atom ([H])	109.7
C-H	C=[C]CC(C=C)NC=C + hydrogen atom ([H])	108.2
C-H	C=[C]NC(C=C)CC=C + hydrogen atom ([H])	107.7
C-C	vinyl radical ([CH]=C) + [CH2]C(C=C)NC=C	102.3
C-N	C=CCC([NH])C=C + vinyl radical ([CH]=C)	100.8
C-C	C=CC[CH]NC=C + vinyl radical ([CH]=C)	91.5
C-H	C=C[CH]C(C=C)NC=C + hydrogen atom ([H])	88.3
N-H	C=CCC(C=C)[N]C=C + hydrogen atom ([H])	86.0
C-H	C=CC[C](C=C)NC=C + hydrogen atom ([H])	78.2
C-N	C=C[CH]CC=C + C=C[NH]	58.8
C-C	allyl radical ([CH2]C=C) + C=C[CH]NC=C	53.8

CC(=O)c1cccc(C=CCS(C)(=O)=O)c1:

bond	radicals formed	enthalpy of homolysis (kcal/mol)
C-C	CC(=O)c1c[c]ccc1 + [CH]=CCS(C)(=O)=O	117.5
C-H	CC(=O)c1c[c]cc(C=CCS(C)(=O)=O)c1 + hydrogen atom ([H])	113.0
C-H	CC(=O)c1cc[c]c(C=CCS(C)(=O)=O)c1 + hydrogen atom ([H])	112.5
C-H	CC(=O)c1[c]ccc(C=CCS(C)(=O)=O)c1 + hydrogen atom ([H])	112.4
C-H	CC(=O)c1[c]c(C=CCS(C)(=O)=O)ccc1 + hydrogen atom ([H])	111.7
C-H	CC(=O)c1cccc(C=[C]CS(C)(=O)=O)c1 + hydrogen atom ([H])	109.8
C-C	[CH]=Cc1cccc(C(C)=O)c1 + [CH2]S(C)(=O)=O	106.2
C-H	CC(=O)c1cccc([C]=CCS(C)(=O)=O)c1 + hydrogen atom ([H])	104.6
C-H	[CH2]S(=O)(=O)CC=Cc1cccc(C(C)=O)c1 + hydrogen atom ([H])	104.5
C-C	acetyl radical (C[C]=O) + CS(=O)(=O)CC=Cc1c[c]ccc1	97.9
C-H	[CH2]C(=O)c1cccc(C=CCS(C)(=O)=O)c1 + hydrogen atom ([H])	96.8
C-C	methyl radical ([CH3]) + CS(=O)(=O)CC=Cc1cccc([C]=O)c1	85.4
C-H	CC(=O)c1cccc(C=C[CH]S(C)(=O)=O)c1 + hydrogen atom ([H])	83.4
C-S	CC(=O)c1cccc(C=CC[S](=O)=O)c1 + methyl radical ([CH3])	72.3
C-S	[CH2]C=Cc1cccc(C(C)=O)c1 + C[S](=O)=O	54.2

C=C(S)COC=CC#CC:

bond	radicals formed	enthalpy of homolysis (kcal/mol)
C-C	[CH]=COCC(=C)S + [C]#CC	138.9
C-C	[C]#CC=COCC(=C)S + methyl radical ([CH3])	119.1
C-H	[CH]=C(S)COC=CC#CC + hydrogen atom ([H])	111.6
C-H	C=C(S)CO[C]=CC#CC + hydrogen atom ([H])	109.5
C-O	C=C(S)C[O] + [CH]=CC#CC	102.3
C-H	C=C(S)COC=[C]C#CC + hydrogen atom ([H])	101.5
C-C	C=[C]S + [CH2]OC=CC#CC	94.2
C-H	[CH2]C#CC=COCC(=C)S + hydrogen atom ([H])	87.2
C-S	C=[C]COC=CC#CC + sulfanyl radical ([SH])	86.4
C-H	C=C(S)[CH]OC=CC#CC + hydrogen atom ([H])	85.2
S-H	C=C([S])COC=CC#CC + hydrogen atom ([H])	81.1
C-O	[CH2]C(=C)S + CC#CC=C[O]	44.4

COc1c[nH]c2cc(-c3ccccc3)ccc12:

bond	radicals formed	enthalpy of homolysis (kcal/mol)
C-C	COc1c[nH]c2c[c]ccc12 + phenyl radical ([c]1ccccc1)	118.2
C-H	COc1[c][nH]c2cc(-c3ccccc3)ccc12 + hydrogen atom ([H])	114.0
C-H	COc1c[nH]c2cc(-c3ccccc3)c[c]c12 + hydrogen atom ([H])	113.8
C-H	COc1c[nH]c2[c]c(-c3ccccc3)ccc12 + hydrogen atom ([H])	113.6
C-H	COc1c[nH]c2cc(-c3ccccc3)[c]cc12 + hydrogen atom ([H])	113.0
C-H	COc1c[nH]c2cc(-c3cc[c]cc3)ccc12 + hydrogen atom ([H])	112.9
C-H	COc1c[nH]c2cc(-c3c[c]ccc3)ccc12 + hydrogen atom ([H])	112.4
C-H	COc1c[nH]c2cc(-c3[c]cccc3)ccc12 + hydrogen atom ([H])	112.3
C-O	methoxy radical (C[O]) + [c]1c[nH]c2cc(-c3ccccc3)ccc12	104.6
C-H	[CH2]Oc1c[nH]c2cc(-c3ccccc3)ccc12 + hydrogen atom ([H])	97.6
N-H	COC1=C[N]c2cc(-c3ccccc3)ccc21 + hydrogen atom ([H])	83.7
C-O	methyl radical ([CH3]) + [O]c1c[nH]c2cc(-c3ccccc3)ccc12	53.8

CS(=O)(=O)OCc1ccc(C(F)(F)F)cc1:

bond	radicals formed	enthalpy of homolysis (kcal/mol)
C-F	CS(=O)(=O)OCc1ccc([C](F)F)cc1 + fluorine atom ([F])	118.5
C-H	CS(=O)(=O)OCc1c[c]c(C(F)(F)F)cc1 + hydrogen atom ([H])	114.6
C-H	CS(=O)(=O)OCc1[c]cc(C(F)(F)F)cc1 + hydrogen atom ([H])	114.6
C-C	CS(=O)(=O)OCc1cc[c]cc1 + F[C](F)F	109.9
C-H	[CH2]S(=O)(=O)OCc1ccc(C(F)(F)F)cc1 + hydrogen atom ([H])	104.6
C-C	[CH2]OS(C)(=O)=O + FC(F)(F)c1cc[c]cc1	103.5
C-H	CS(=O)(=O)O[CH]c1ccc(C(F)(F)F)cc1 + hydrogen atom ([H])	87.5
O-S	C[S](=O)=O + [O]Cc1ccc(C(F)(F)F)cc1	81.6
C-S	methyl radical ([CH3]) + O=[S](=O)OCc1ccc(C(F)(F)F)cc1	79.0
C-O	CS([O])(=O)=O + [CH2]c1ccc(C(F)(F)F)cc1	75.2